Electron affinities of radicals, calculated (gas phase, 298.15 K, ±0.019 eV)

radical: anion, electron affinity (eV)
CN(C)C[N]CO: CN(C)C[N-]CO, 1.523
CN(C)CNC[O]: CN(C)CNC[O-], 2.062
CN(C)CNC[S]: CN(C)CNC[S-], 2.088
C[N]C: C[N-]C, 0.548